Conformers, computed (gas phase, atoms numbered as in the SMILES, hydrogens last, from a machine-learned potential, ±0.4 kJ/mol):

**CO[C@]1(OC[C@]2(C(C)(C)C)CCNC2)CC[C@@H](NN)CO1**

| conformer | shape | ΔE (kJ/mol) |
| --- | --- | --- |
| 1 | C1-O2-C3-O4 -107°; O2-C3-O4-C5 57°; C3-O4-C5-C6 -178°; O4-C5-C6-C7 173°; C5-C6-C7-C8 52°; O2 on C3 equatorial; O4 on C3 axial; N18 on C17 equatorial | 0.0 |
| 2 | C1-O2-C3-O4 -61°; O2-C3-O4-C5 -60°; C3-O4-C5-C6 -166°; O4-C5-C6-C7 174°; C5-C6-C7-C8 173° | 5.4 |
| 3 | C1-O2-C3-O4 -62°; O2-C3-O4-C5 -53°; C3-O4-C5-C6 -179°; O4-C5-C6-C7 -172°; C5-C6-C7-C8 -52° | 5.5 |
| 4 | C1-O2-C3-O4 -53°; O2-C3-O4-C5 -177°; C3-O4-C5-C6 -170°; O4-C5-C6-C7 79°; C5-C6-C7-C8 -176° | 6.4 |
| 5 | C1-O2-C3-O4 -56°; O2-C3-O4-C5 174°; C3-O4-C5-C6 174°; O4-C5-C6-C7 75°; C5-C6-C7-C8 64° | 18.1 |

**CO[C@]1(OC[C@@]2(C(C)(C)C)CCNC2)CC[C@H](NN)CO1**

| conformer | shape | ΔE (kJ/mol) |
| --- | --- | --- |
| 1 | C1-O2-C3-O4 63°; O2-C3-O4-C5 54°; C3-O4-C5-C6 162°; O4-C5-C6-C7 -173°; C5-C6-C7-C8 -172°; O2 on C3 axial; O4 on C3 equatorial; N18 on C17 equatorial | 0.0 |
| 2 | C1-O2-C3-O4 63°; O2-C3-O4-C5 53°; C3-O4-C5-C6 154°; O4-C5-C6-C7 73°; C5-C6-C7-C8 -176°; O2 on C3 axial; O4 on C3 equatorial; N18 on C17 equatorial | 2.0 |
| 3 | C1-O2-C3-O4 -62°; O2-C3-O4-C5 -62°; C3-O4-C5-C6 -172°; O4-C5-C6-C7 -63°; C5-C6-C7-C8 -50°; O2 on C3 axial; O4 on C3 equatorial; N18 on C17 equatorial | 16.8 |
| 4 | C1-O2-C3-O4 178°; O2-C3-O4-C5 53°; C3-O4-C5-C6 167°; O4-C5-C6-C7 73°; C5-C6-C7-C8 63° | 17.8 |
| 5 | C1-O2-C3-O4 178°; O2-C3-O4-C5 52°; C3-O4-C5-C6 178°; O4-C5-C6-C7 -60°; C5-C6-C7-C8 -48° | 22.0 |

**CO[C@]1(OC[C@@]2(C(C)(C)C)CCNC2)CC[C@@H](NN)CO1**

| conformer | shape | ΔE (kJ/mol) |
| --- | --- | --- |
| 1 | C1-O2-C3-O4 62°; O2-C3-O4-C5 55°; C3-O4-C5-C6 162°; O4-C5-C6-C7 -62°; C5-C6-C7-C8 73°; O2 on C3 axial; O4 on C3 equatorial; N18 on C17 axial | 0.0 |
| 2 | C1-O2-C3-O4 -60°; O2-C3-O4-C5 90°; C3-O4-C5-C6 126°; O4-C5-C6-C7 -173°; C5-C6-C7-C8 69°; O2 on C3 axial; O4 on C3 equatorial; N18 on C17 axial | 2.4 |
| 3 | C1-O2-C3-O4 -61°; O2-C3-O4-C5 -59°; C3-O4-C5-C6 -172°; O4-C5-C6-C7 -171°; C5-C6-C7-C8 -52° | 10.7 |
| 4 | C1-O2-C3-O4 -56°; O2-C3-O4-C5 175°; C3-O4-C5-C6 157°; O4-C5-C6-C7 59°; C5-C6-C7-C8 164° | 11.5 |
| 5 | C1-O2-C3-O4 -61°; O2-C3-O4-C5 -54°; C3-O4-C5-C6 179°; O4-C5-C6-C7 -170°; C5-C6-C7-C8 -51° | 19.6 |

**NC[C@H](CCF)Cc1ccccc1**

| conformer | shape | ΔE (kJ/mol) |
| --- | --- | --- |
| 1 | H14-N1-C2-C3 64°; N1-C2-C3-C4 -178°; C2-C3-C4-C5 168°; C3-C4-C5-F6 -60°; C2-C3-C7-C8 63° | 0.0 |
| 2 | H14-N1-C2-C3 -76°; N1-C2-C3-C4 62°; C2-C3-C4-C5 166°; C3-C4-C5-F6 -61°; C2-C3-C7-C8 -63° | 0.5 |
| 3 | H14-N1-C2-C3 -66°; N1-C2-C3-C4 57°; C2-C3-C4-C5 57°; C3-C4-C5-F6 -75°; C2-C3-C7-C8 -170° | 3.2 |
| 4 | H14-N1-C2-C3 179°; N1-C2-C3-C4 -54°; C2-C3-C4-C5 -47°; C3-C4-C5-F6 -60°; C2-C3-C7-C8 -65° | 3.8 |
| 5 | H14-N1-C2-C3 179°; N1-C2-C3-C4 -64°; C2-C3-C4-C5 82°; C3-C4-C5-F6 60°; C2-C3-C7-C8 -62° | 5.1 |